Bond dissociation enthalpy by substituent (computed, gas phase, 298.15 K, from a machine-learned potential, ±0.02 eV)

substituent                molecule                       product                               bond dissociation enthalpy (eV)
4-aminophenyl              COCCC(=O)OCc1ccc(N)cc1         [CH2]COC + Nc1ccc(CO[C]=O)cc1         4.053
isopropenyl                C=C(C)COC(=O)CCOC              C=C(C)CO[C]=O + [CH2]COC              4.079
H                          COCCC(=O)OC                    [CH2]COC + CO[C]=O                    4.093
4-(trifluoromethyl)phenyl  COCCC(=O)OCc1ccc(C(F)(F)F)cc1  [CH2]COC + O=[C]OCc1ccc(C(F)(F)F)cc1  4.111
dimethylphosphino          COCCC(=O)OCP(C)C               [CH2]COC + CP(C)CO[C]=O               4.114
bromo                      COCCC(=O)OCBr                  [CH2]COC + O=[C]OCBr                  4.153
cyano                      COCCC(=O)OCC#N                 [CH2]COC + N#CCO[C]=O                 4.196
dihydroxyboryl             COCCC(=O)OCB(O)O               [CH2]COC + O=[C]OCB(O)O               4.258